Isomers (computed, gas phase, 298.15 K)

C9H11NO (±0.02 eV)

| isomer | ΔH relative to the lowest isomer listed (eV) |
| --- | --- |
| C=CCc1ccc(C(C)=O)[nH]1 | 0.000 |
| Oc1ncccc1C1CCC1 | 0.083 |
| C=CCc1cccnc1CO | 0.337 |
| C=CCc1ncccc1OC | 0.746 |
| CCc1cccnc1[C@H]1CO1 | 0.879 |
| CC#Cc1ccc(CCO)[nH]1 | 1.259 |
| C=CCc1ccc([C@H]2CO2)[nH]1 | 1.528 |
| c1cc([C@H]2CO2)[nH]c1C1CC1 | 1.797 |

C12H19F2NO2 (±0.012 eV)

| isomer | ΔH relative to the lowest isomer listed (eV) |
| --- | --- |
| O[C@H]1C[C@H]2[C@H](C(F)F)CC[C@@]23CCOC[C@H]3N1 | 0.000 |
| O[C@H]1C[C@H]2[C@@H](C(F)F)CC[C@@]23CCOC[C@H]3N1 | 0.298 |
| O[C@H]1C[C@H]2[C@H](C(F)F)CC[C@@]23CCOC[C@@H]3N1 | 0.785 |
| O[C@H]1C[C@H]2[C@@H](C(F)F)CC[C@@]23CCOC[C@@H]3N1 | 0.874 |

C14H10N4 (±0.012 eV)

| isomer | ΔH relative to the lowest isomer listed (eV) |
| --- | --- |
| C(=N\c1ccnc2ccncc12)/c1cccnc1 | 0.000 |
| C(=N/c1ccnc2ccncc12)/c1cccnc1 | 0.177 |

C5H11FS2 (±0.016 eV)

| isomer | ΔH relative to the lowest isomer listed (eV) |
| --- | --- |
| CC(C)CSSCF | 0.000 |
| CCCSSCCF | 0.033 |

C13H17P (±0.01 eV)

| isomer | ΔH relative to the lowest isomer listed (eV) |
| --- | --- |
| CP(C)/C=C/C=C/Cc1ccccc1 | 0.000 |
| CP(C)/C=C\C=C\Cc1ccccc1 | 0.043 |
| CP(C)/C=C/C=C\Cc1ccccc1 | 0.060 |
| CP(C)/C=C\C=C/Cc1ccccc1 | 0.108 |

C7H8O2 (±0.008 eV)

| isomer | ΔH relative to the lowest isomer listed (eV) |
| --- | --- |
| C=CCC(=O)/C=C/C=O | 0.000 |
| C=CCC(=O)/C=C\C=O | 0.129 |